Computed positions (Å) and forces (eV/Å, ±0.009), distorted molecules. Atoms in the order of the SMILES, hydrogens last

**CN(C)CO/C=C\c1ccc([N+](=O)[O-])cc1**

Energy above the relaxed shape: 2.02 eV

atom x y z Fx Fy Fz
C1 0.81 1.99 2.64 -0.03 -4.32 4.66
N2 1.96 1.04 2.63 -0.02 1.62 -0.49
C3 1.62 -0.28 3.13 -0.79 2.50 2.71
C4 2.62 1.03 1.35 -0.36 2.24 0.54
O5 1.75 0.58 0.34 -0.68 -0.50 -1.39
C6 1.81 -0.72 -0.02 3.13 -0.47 2.42
C7 0.98 -1.42 -0.75 -0.60 -0.59 -0.34
C8 -0.25 -0.99 -1.31 -0.61 -4.70 -2.08
C9 -0.75 0.21 -1.32 -0.34 7.48 2.29
C10 -1.93 0.70 -1.83 -2.57 -1.47 -2.45
C11 -2.71 -0.28 -2.58 2.76 0.82 1.98
N12 -3.93 0.07 -3.20 0.93 2.75 3.03
O13 -4.56 -0.77 -3.75 -1.73 -1.26 -1.80
O14 -4.28 1.24 -2.90 -0.71 -0.87 -1.35
C15 -2.24 -1.60 -2.60 -1.11 -0.34 -1.24
C16 -1.04 -1.93 -2.02 0.06 1.02 0.35
H17 -0.05 1.61 2.20 -1.51 -0.83 -1.48
H18 0.46 2.11 3.72 0.82 -0.09 -1.15
H19 1.03 2.89 2.31 1.41 4.20 -1.84
H20 0.86 -0.72 2.56 -0.96 -0.97 -0.50
H21 2.52 -0.78 3.15 1.75 -1.75 -0.26
H22 1.35 -0.16 4.25 -0.04 -0.25 -1.81
H23 2.79 2.16 1.04 0.26 -2.46 0.73
H24 3.51 0.37 1.39 -0.22 0.60 -0.09
H25 2.70 -1.28 0.47 -1.28 0.89 -0.94
H26 1.18 -2.46 -0.89 0.38 -0.28 0.05
H27 -0.18 1.00 -0.77 -0.27 -0.62 -0.43
H28 -2.36 1.75 -1.81 1.10 -1.38 0.29
H29 -2.86 -2.34 -3.16 0.75 0.62 0.59
H30 -0.66 -2.89 -2.19 0.45 -1.59 0.01

Bond to hydrogen, length, relaxed length, force on H away from its neighbour:
C1–H17 1.04 1.10 2.18
C1–H18 1.14 1.09 -1.35
C1–H19 0.98 1.09 4.78
C3–H20 1.05 1.10 1.38
C3–H21 1.03 1.08 2.37
C3–H22 1.16 1.09 -1.77
C4–H23 1.18 1.08 -2.50
C4–H24 1.11 1.09 -0.54
C6–H25 1.16 1.09 -1.81
C7–H26 1.07 1.09 0.34
C9–H27 1.12 1.08 -0.79
C10–H28 1.13 1.08 -1.69
C15–H29 1.12 1.08 -1.12
C16–H30 1.05 1.08 1.62

**O=C(/C=C\[C@@H](O)S)c1ccncc1**

Energy above the relaxed shape: 3.24 eV

atom x y z Fx Fy Fz
O1 0.23 -1.20 -0.74 0.91 -9.18 -5.35
C2 0.18 -0.18 -0.25 -4.81 5.50 3.19
C3 1.20 0.47 0.35 6.03 3.00 3.16
C4 2.48 0.02 0.62 -1.35 -2.82 -2.82
C5 3.14 -1.49 0.21 -6.42 3.85 -2.69
O6 2.18 -2.45 0.39 0.89 -1.40 1.19
S7 3.86 -1.43 -1.42 1.15 -0.05 -0.22
C8 -1.19 0.38 -0.04 -0.80 1.28 -1.75
C9 -1.45 1.24 1.01 -6.62 -1.64 -4.22
C10 -2.85 1.69 1.08 1.52 0.27 -0.91
N11 -3.84 1.52 0.20 2.63 -2.28 0.33
C12 -3.49 0.57 -0.76 4.21 2.40 2.43
C13 -2.21 0.10 -1.07 -0.05 0.48 4.37
H14 1.04 1.49 0.73 -0.08 -0.57 -0.50
H15 3.18 0.71 0.96 1.10 1.07 0.95
H16 3.79 -1.57 0.92 4.44 -0.93 3.69
H17 1.50 -2.36 -0.26 -0.71 0.36 -0.72
H18 2.81 -0.97 -2.09 -0.43 0.14 0.10
H19 -0.77 1.54 1.65 3.17 1.40 3.43
H20 -3.11 2.36 1.84 -0.19 0.94 1.34
H21 -4.26 0.44 -1.32 -4.55 -1.51 -3.96
H22 -2.00 -0.73 -1.69 -0.02 -0.29 -1.04

Bond to hydrogen, length, relaxed length, force on H away from its neighbour:
C3–H14 1.10 1.08 -0.69
C4–H15 1.04 1.09 1.76
C5–H16 0.97 1.09 5.78
O6–H17 0.94 0.98 1.04
S7–H18 1.33 1.34 0.34
C9–H19 0.98 1.08 4.86
C10–H20 1.05 1.08 1.62
C12–H21 0.96 1.07 6.16
C13–H22 1.06 1.08 0.83

**CC/C=C\COS(C)(=O)=O**

Energy above the relaxed shape: 0.68 eV

atom x y z Fx Fy Fz
C1 0.52 0.03 3.17 0.33 -1.06 -0.07
C2 0.45 0.51 1.74 -0.31 -0.57 -1.22
C3 1.14 -0.50 0.78 -0.30 2.43 2.67
C4 0.53 -1.25 -0.09 2.68 -2.81 -3.55
C5 -0.86 -1.33 -0.45 -3.12 0.38 1.50
O6 -1.18 -0.91 -1.81 0.49 -1.20 0.78
S7 -1.32 0.60 -2.07 -1.19 1.62 -4.28
C8 0.30 1.06 -2.64 -0.99 0.57 3.60
O9 -2.20 0.69 -3.22 1.17 -0.18 1.63
O10 -1.64 1.32 -0.90 -0.02 0.24 1.23
H11 1.56 -0.13 3.47 -0.27 0.11 0.02
H12 0.06 0.72 3.82 -0.22 0.83 0.66
H13 -0.01 -0.92 3.34 0.21 0.17 -0.34
H14 -0.60 0.67 1.40 0.83 -0.05 0.35
H15 0.96 1.47 1.65 -0.07 -0.13 -0.02
H16 2.20 -0.57 0.93 0.33 -0.16 -0.14
H17 1.23 -1.92 -0.75 -1.46 1.22 1.39
H18 -1.24 -2.35 -0.43 0.22 0.16 -0.02
H19 -1.51 -0.72 0.27 0.87 -0.84 -1.10
H20 0.95 0.90 -1.76 0.04 0.16 -0.63
H21 0.24 2.09 -2.90 0.02 0.76 -0.23
H22 0.53 0.46 -3.43 0.76 -1.64 -2.22

Bond to hydrogen, length, relaxed length, force on H away from its neighbour:
C1–H11 1.09 1.09 -0.27
C1–H12 1.05 1.08 1.05
C1–H13 1.10 1.09 -0.30
C2–H14 1.12 1.09 -0.90
C2–H15 1.09 1.10 -0.15
C3–H16 1.07 1.08 0.32
C4–H17 1.17 1.09 -2.35
C5–H18 1.09 1.09 -0.23
C5–H19 1.15 1.09 -1.63
C8–H20 1.11 1.09 -0.50
C8–H21 1.06 1.09 0.79
C8–H22 1.02 1.08 2.86

**COP(=O)(OC)c1cccc(CC#N)c1**

Energy above the relaxed shape: 0.55 eV

atom x y z Fx Fy Fz
C1 -3.09 -2.71 0.04 -1.96 -0.42 -2.93
O2 -2.23 -1.61 -0.29 -0.21 -0.17 -0.07
P3 -1.06 -1.26 0.70 0.07 0.04 0.04
O4 -0.18 -2.35 1.12 0.00 -0.01 0.00
O5 -1.87 -0.59 1.89 -0.01 -0.01 -0.02
C6 -1.16 -0.31 3.11 -0.01 0.00 0.01
C7 -0.22 0.06 -0.15 -0.02 -0.01 -0.01
C8 -0.88 1.24 -0.51 0.00 0.02 0.01
C9 -0.19 2.25 -1.16 0.02 -0.01 0.00
C10 1.17 2.09 -1.46 0.00 -0.03 0.03
C11 1.83 0.92 -1.10 -0.02 0.02 -0.01
C12 3.30 0.69 -1.41 0.02 0.01 0.00
C13 3.96 1.85 -2.00 0.00 -0.01 0.00
N14 4.46 2.78 -2.48 0.00 0.00 0.00
C15 1.13 -0.09 -0.44 -0.01 -0.01 0.00
H16 -2.49 -3.60 0.26 -0.07 -0.05 -0.17
H17 -3.83 -2.93 -1.01 2.31 0.64 3.32
H18 -3.72 -2.46 0.89 -0.11 0.00 -0.17
H19 -1.91 -0.02 3.84 0.01 0.01 0.00
H20 -0.47 0.52 2.96 0.00 0.00 0.00
H21 -0.62 -1.19 3.44 0.00 0.00 0.00
H22 -1.93 1.36 -0.28 -0.01 0.00 0.00
H23 -0.69 3.16 -1.44 -0.01 0.01 -0.01
H24 1.70 2.88 -1.96 0.00 0.01 -0.01
H25 3.41 -0.15 -2.10 0.00 0.00 0.00
H26 3.83 0.43 -0.50 -0.01 0.00 0.00
H27 1.63 -1.01 -0.15 0.00 0.00 0.00

Bond to hydrogen, length, relaxed length, force on H away from its neighbour:
C1–H16 1.10 1.10 -0.03
C1–H17 1.30 1.09 -4.09
C1–H18 1.09 1.09 -0.07
C6–H19 1.09 1.09 0.00
C6–H20 1.09 1.09 0.00
C6–H21 1.08 1.08 0.00
C8–H22 1.08 1.08 0.01
C9–H23 1.08 1.08 0.02
C10–H24 1.07 1.07 0.01
C12–H25 1.09 1.09 0.00
C12–H26 1.08 1.08 0.00
C15–H27 1.09 1.09 0.00

**C=C[C@@H](C)C[C@@H](Cl)C=C**

Energy above the relaxed shape: 3.67 eV

atom x y z Fx Fy Fz
C1 0.44 -2.42 -0.76 1.19 -4.60 -3.44
C2 -0.31 -1.80 0.07 1.35 0.01 3.24
C3 -1.12 -0.68 -0.32 -2.27 0.17 -0.95
C4 -2.49 -0.91 0.45 1.96 3.83 2.58
C5 -0.46 0.58 0.11 -5.40 1.75 5.73
C6 0.69 1.00 -0.50 10.49 0.14 2.17
Cl7 0.58 1.27 -2.10 -0.60 0.65 -4.42
C8 1.53 2.35 0.09 -7.21 -1.52 -1.96
C9 2.67 2.33 0.64 2.78 -0.56 1.40
H10 0.96 -3.39 -0.51 -0.09 1.53 0.02
H11 0.21 -2.40 -1.86 0.52 0.52 0.87
H12 -0.03 -2.02 1.18 -1.19 0.76 -1.75
H13 -1.22 -0.52 -1.51 -0.15 -1.04 2.59
H14 -2.27 -0.89 1.69 -0.54 -0.41 -3.49
H15 -2.99 -1.75 0.13 -0.88 -1.99 -0.39
H16 -3.14 -0.03 0.29 0.10 -0.41 0.05
H17 -1.23 1.40 0.09 0.43 -0.45 -0.56
H18 -0.34 0.61 1.26 0.27 -0.62 -1.52
H19 1.64 0.11 -0.35 -2.75 2.17 -0.32
H20 0.82 3.21 0.01 1.17 -0.34 -0.03
H21 3.17 3.15 1.04 0.43 1.88 0.42
H22 3.23 1.47 0.83 0.38 -1.47 -0.23

Bond to hydrogen, length, relaxed length, force on H away from its neighbour:
C1–H10 1.13 1.08 -1.35
C1–H11 1.12 1.08 -0.95
C2–H12 1.17 1.09 -2.10
C3–H13 1.20 1.09 -2.68
C4–H14 1.26 1.09 -3.54
C4–H15 1.03 1.10 2.17
C4–H16 1.11 1.09 -0.39
C5–H17 1.13 1.09 -0.61
C5–H18 1.16 1.10 -1.50
C6–H19 1.31 1.08 -3.50
C8–H20 1.12 1.09 -1.00
C9–H21 1.04 1.08 1.85
C9–H22 1.04 1.09 1.37

**CC#C[C@@H](O)/C=C/[SiH3]**

Energy above the relaxed shape: 9.32 eV

atom x y z Fx Fy Fz
C1 1.98 2.42 -1.36 2.02 -1.81 -1.39
C2 1.29 1.02 -1.16 20.14 42.87 -4.59
C3 0.88 0.13 -1.05 -19.11 -39.62 1.16
C4 0.10 -1.09 -1.24 6.99 2.25 13.32
O5 1.22 -2.33 -0.89 0.97 2.99 2.12
C6 -0.72 -1.09 0.13 2.46 -13.41 -10.15
C7 -1.07 -0.29 0.92 -5.26 7.28 9.63
Si8 -2.37 -0.55 2.32 4.33 3.99 1.23
H9 3.20 2.38 -1.17 -3.10 -0.33 -1.03
H10 1.72 3.00 -2.33 0.67 -1.77 1.18
H11 1.73 3.16 -0.67 -1.04 0.80 1.86
H12 -0.32 -1.49 -1.96 -3.73 -2.75 -7.22
H13 1.94 -1.96 -0.11 -3.36 -1.15 -3.35
H14 -1.05 -2.19 0.32 0.49 1.61 -0.57
H15 -0.85 0.69 0.86 0.97 3.26 -0.50
H16 -1.63 -0.29 3.73 -0.90 -0.11 -1.53
H17 -3.33 0.51 2.16 -0.86 0.25 -0.13
H18 -2.66 -1.82 2.37 -1.68 -4.33 -0.04

Bond to hydrogen, length, relaxed length, force on H away from its neighbour:
C1–H9 1.24 1.09 -3.21
C1–H10 1.16 1.09 -2.02
C1–H11 1.04 1.09 2.05
C4–H12 0.92 1.09 8.51
O5–H13 1.12 0.97 -4.85
C6–H14 1.16 1.09 -1.75
C7–H15 1.01 1.09 3.42
Si8–H16 1.61 1.48 -1.77
Si8–H17 1.44 1.47 0.77
Si8–H18 1.30 1.47 4.59